Enthalpies of isomers (computed, gas phase, 298.15 K, machine-learned potential, ±0.8 kJ/mol)

**C4H7F2NO2S**

isomer: relative enthalpy (kJ/mol)
CS(=O)(=O)C/N=C/C(F)F: 0
CS(=O)(=O)C/N=C\C(F)F: 12

**C5H11NOS**

O[C@H]1CCC[C@@H](S)N1: 0
O[C@H]1CCC[C@H](S)N1: 11